Electron affinities of radicals, calculated (isolated molecules, 298.15 K, machine-learned potential, ±2 kJ/mol):

radical	anion	electron affinity (kJ/mol)
CN(C)C[N]C(=O)NC[N+](=O)[O-]	CN(C)C[N-]C(=O)NC[N+](=O)[O-]	303.0
CN(C)CNC(=O)[N]C[N+](=O)[O-]	CN(C)CNC(=O)[N-]C[N+](=O)[O-]	327.3